# Heats of reaction, computed (gas phase, 298.15 K, ±0.03 eV)

{"reaction": "CS(=O)(=O)c1ncc([N+](=O)[O-])c(O)n1 + O → CS(=O)(=O)c1nccc(O)n1 + O[N+](=O)[O-]", "type": "reverse of the nitration of the aromatic ring with nitric acid", "reaction_enthalpy_ev": 1.005, "gibbs_energy_of_reaction_ev": 0.930}
{"reaction": "O=S(=O)(CCl)c1nccc(O)n1 + Cl → CS(=O)(=O)c1nccc(O)n1 + ClCl", "type": "reverse of the chlorination of a saturated carbon", "reaction_enthalpy_ev": 0.970, "gibbs_energy_of_reaction_ev": 0.940}
{"reaction": "CS(=O)(=O)c1nc(O)cc([N+](=O)[O-])n1 + O → CS(=O)(=O)c1nccc(O)n1 + O[N+](=O)[O-]", "type": "reverse of the nitration of the aromatic ring with nitric acid", "reaction_enthalpy_ev": 1.068, "gibbs_energy_of_reaction_ev": 1.008}
{"reaction": "CS(=O)(=O)c1nc(O)cc(Cl)n1 + Cl → CS(=O)(=O)c1nccc(O)n1 + ClCl", "type": "reverse of the chlorination of the aromatic ring", "reaction_enthalpy_ev": 1.274, "gibbs_energy_of_reaction_ev": 1.249}
{"reaction": "CC(=O)Oc1cc(CO)ncc1[N+](=O)[O-] + O → CC(=O)Oc1ccnc(CO)c1 + O[N+](=O)[O-]", "type": "reverse of the nitration of the aromatic ring with nitric acid", "reaction_enthalpy_ev": 1.064, "gibbs_energy_of_reaction_ev": 0.977}
{"reaction": "CC(=O)Oc1ccnc(C(O)Cl)c1 + Cl → CC(=O)Oc1ccnc(CO)c1 + ClCl", "type": "reverse of the chlorination of a saturated carbon", "reaction_enthalpy_ev": 1.448, "gibbs_energy_of_reaction_ev": 1.404}
{"reaction": "CC(=O)Oc1cc(Cl)nc(CO)c1 + Cl → CC(=O)Oc1ccnc(CO)c1 + ClCl", "type": "reverse of the chlorination of the aromatic ring", "reaction_enthalpy_ev": 1.298, "gibbs_energy_of_reaction_ev": 1.275}
{"reaction": "CC(=O)Oc1ccnc(CO)c1Cl + Cl → CC(=O)Oc1ccnc(CO)c1 + ClCl", "type": "reverse of the chlorination of the aromatic ring", "reaction_enthalpy_ev": 1.204, "gibbs_energy_of_reaction_ev": 1.167}